Distorted molecules, computed positions (Å) and forces (eV/Å, ±0.009). Atoms in the order of the SMILES, hydrogens last

**CC#Cc1ccc(C(F)(F)F)cc1**

Energy above the relaxed shape: 7.582 eV

atom x y z Fx Fy Fz
C1 -2.328 -2.642 2.868 -2.849 -3.148 -6.123
C2 -1.563 -1.985 1.841 -0.613 1.531 0.922
C3 -1.045 -1.135 1.147 1.063 -1.146 0.098
C4 -0.246 -0.271 0.321 -3.355 -2.461 1.919
C5 -0.836 0.920 0.204 7.708 0.992 -5.616
C6 -0.211 1.741 -0.778 5.365 -2.958 -0.304
C7 1.102 1.610 -1.401 -3.019 -11.678 5.972
C8 1.864 2.299 -2.248 7.245 3.521 -4.028
F9 2.629 1.654 -3.319 -1.763 0.518 2.898
F10 1.172 3.161 -2.870 -0.977 2.579 -1.262
F11 3.038 3.071 -1.555 -2.965 -1.889 -1.365
C12 1.635 -0.010 -1.184 -9.089 7.616 2.209
C13 0.802 -0.752 -0.416 4.246 -3.844 1.393
H14 -3.069 -3.530 2.227 1.800 2.428 1.482
H15 -1.827 -3.320 3.369 3.197 -3.079 2.548
H16 -3.033 -2.309 3.513 -1.867 2.601 1.468
H17 -1.705 1.213 0.411 -6.764 1.775 2.757
H18 -0.400 2.665 -0.944 -2.951 6.039 -0.750
H19 2.466 -0.361 -1.397 7.664 -2.668 -2.756
H20 1.336 -1.877 -0.014 -2.076 3.270 -1.460

**O=Cc1cccc(/C=C\c2cccs2)c1**

Energy above the relaxed shape: 1.664 eV

atom x y z Fx Fy Fz
O1 -0.258 -4.561 -0.115 0.402 -3.052 -1.704
C2 -0.403 -3.507 0.359 -0.801 4.458 1.916
C3 -0.867 -2.228 -0.415 0.670 -4.128 -0.388
C4 -1.135 -2.414 -1.778 -0.402 3.748 1.073
C5 -1.538 -1.239 -2.443 -0.726 0.961 -0.554
C6 -1.725 0.015 -1.736 1.214 -4.190 -0.717
C7 -1.393 0.024 -0.365 -2.361 6.509 -3.757
C8 -1.548 1.325 0.313 -3.300 -0.483 -0.618
C9 -0.647 2.078 0.860 3.676 0.588 1.148
C10 0.823 1.793 0.887 0.480 2.416 1.779
C11 1.808 2.554 1.622 -3.304 0.070 -0.068
C12 3.132 2.166 1.452 -2.111 -0.213 -0.470
C13 3.122 1.136 0.533 5.104 0.303 0.962
S14 1.680 0.684 0.001 -2.115 -2.082 -2.087
C15 -1.027 -1.043 0.231 2.146 -4.257 5.243
H16 -0.222 -3.354 1.474 -0.139 0.161 -0.762
H17 -1.067 -3.306 -2.292 0.339 -1.802 -0.628
H18 -1.770 -1.281 -3.552 0.280 0.124 1.508
H19 -2.070 0.793 -2.344 -0.352 1.447 -0.155
H20 -2.582 1.741 0.336 0.713 -0.519 -0.066
H21 -0.903 2.986 1.385 -0.155 0.120 -0.111
H22 1.409 3.350 2.262 0.551 -0.215 -0.135
H23 3.859 2.658 2.033 1.292 -0.018 0.034
H24 4.055 0.635 0.214 -0.955 0.151 0.025
H25 -0.823 -1.010 1.349 -0.147 -0.093 -1.468

**C#CC/C=N\OC(=O)CCCO**

Energy above the relaxed shape: 10.095 eV

atom x y z Fx Fy Fz
C1 -1.911 5.053 0.488 -12.388 14.113 -1.656
C2 -1.139 4.305 0.763 7.169 -10.943 1.921
C3 -0.624 2.973 0.675 7.152 -2.252 -1.267
C4 -1.246 1.585 0.350 -11.671 18.339 -1.596
N5 -0.872 0.560 0.567 2.183 -15.650 0.636
O6 0.418 0.432 0.543 2.647 2.686 -0.078
C7 0.988 -0.764 0.607 -8.235 -1.590 1.833
O8 2.064 -0.671 0.916 9.391 -1.146 0.844
C9 0.072 -1.955 0.702 8.723 -0.909 -7.144
C10 0.075 -2.581 -0.993 -8.582 6.856 7.601
C11 1.280 -2.548 -1.479 2.515 -9.610 -4.633
O12 2.245 -3.322 -0.815 -0.453 0.486 -1.300
H13 -2.715 6.013 0.631 2.891 -3.428 -0.915
H14 0.333 3.050 -0.147 -2.219 -0.130 2.080
H15 -0.023 2.663 1.594 -0.596 0.821 -0.885
H16 -2.461 1.743 0.229 2.745 -0.751 0.336
H17 -0.775 -1.878 1.055 -8.209 1.197 3.185
H18 0.637 -2.743 1.037 1.225 -1.518 1.703
H19 -0.522 -3.351 -0.875 -2.356 -4.192 0.082
H20 -0.557 -1.684 -1.290 0.545 -1.401 -0.806
H21 0.872 -2.862 -2.523 2.183 -0.859 0.356
H22 1.378 -1.676 -1.737 3.520 9.520 -1.873
H23 2.614 -2.563 -0.407 1.819 0.361 1.576